Geometry (calculated, gas phase, Å, at the energy minimum):

**Cc1ccc([C@H]2C[C@H]2/C=C\[C@@H]2CO2)cc1, C14H16O**

31
Cc1ccc([C@H]2C[C@H]2/C=C\[C@@H]2CO2)cc1
C -3.593 -3.079 -0.614
C -2.762 -1.921 -0.141
C -2.226 -1.008 -1.054
C -1.474 0.075 -0.623
C -1.230 0.283 0.737
C -0.430 1.460 1.176
C 0.507 1.375 2.338
C 1.074 1.504 0.942
C 1.742 0.335 0.348
C 2.742 0.349 -0.541
C 3.370 1.550 -1.114
C 3.946 1.518 -2.462
O 4.793 1.472 -1.317
C -1.762 -0.625 1.647
C -2.516 -1.712 1.212
H -3.720 -3.818 0.175
H -3.132 -3.571 -1.470
H -4.585 -2.746 -0.922
H -2.396 -1.154 -2.113
H -1.055 0.762 -1.347
H -0.923 2.415 1.040
H 0.626 0.411 2.811
H 0.591 2.223 3.000
H 1.468 2.474 0.680
H 1.364 -0.630 0.667
H 3.149 -0.591 -0.891
H 3.045 2.513 -0.740
H 4.001 2.432 -3.040
H 3.893 0.596 -3.028
H -1.587 -0.482 2.705
H -2.919 -2.407 1.938

Rotational constants (GHz): 1.145, 0.273, 0.237

**C=CCOC(=O)OCCCl, C6H9ClO3**

19
C=CCOC(=O)OCCCl
C 0.020 -3.024 2.027
C 0.972 -2.121 2.249
C 1.067 -0.785 1.597
O -0.031 -0.626 0.691
C -0.046 0.542 0.059
O 0.757 1.429 0.185
O -1.114 0.560 -0.744
C -1.281 1.773 -1.491
C -0.384 1.755 -2.709
Cl -0.704 3.218 -3.670
H 0.031 -3.970 2.547
H -0.781 -2.836 1.328
H 1.767 -2.328 2.955
H 2.003 -0.684 1.045
H 1.040 0.016 2.336
H -1.057 2.631 -0.863
H -2.326 1.786 -1.783
H 0.662 1.769 -2.423
H -0.595 0.894 -3.335

Rotational constants (GHz): 4.447, 0.369, 0.355

**CC(=O)[C@H]1CC(=O)N(CO)C1, C7H11NO3**

22
CC(=O)[C@H]1CC(=O)N(CO)C1
C -0.038 -3.094 -1.211
C 0.421 -1.669 -1.379
O 1.363 -1.374 -2.082
C -0.357 -0.623 -0.612
C -0.312 -0.811 0.912
C -0.414 0.604 1.452
O -0.526 0.936 2.617
N -0.296 1.467 0.403
C -0.061 2.861 0.681
O 1.207 3.098 1.241
C 0.151 0.805 -0.814
H 0.510 -3.742 -1.887
H -1.109 -3.170 -1.400
H 0.130 -3.415 -0.182
H -1.400 -0.682 -0.933
H 0.649 -1.212 1.241
H -1.099 -1.441 1.319
H -0.851 3.199 1.351
H -0.105 3.411 -0.254
H 1.179 2.751 2.137
H 1.238 0.822 -0.908
H -0.279 1.280 -1.694

Rotational constants (GHz): 2.263, 0.657, 0.555

**NCC/C=C\c1cccc(Cc2ccccc2)c1, C17H19N**

37
NCC/C=C\c1cccc(Cc2ccccc2)c1
N -2.938 -1.101 1.086
C -1.741 -1.348 1.879
C -0.633 -2.131 1.166
C 0.548 -2.389 2.049
C 1.767 -1.838 1.963
C 2.215 -0.839 0.977
C 3.485 -0.965 0.400
C 3.916 -0.058 -0.556
C 3.093 0.998 -0.943
C 1.840 1.160 -0.360
C 0.936 2.306 -0.748
C -0.442 1.849 -1.159
C -1.578 2.282 -0.480
C -2.847 1.856 -0.865
C -2.992 0.987 -1.939
C -1.861 0.541 -2.621
C -0.599 0.968 -2.232
C 1.418 0.241 0.600
H -2.707 -0.548 0.270
H -3.317 -1.976 0.746
H -2.034 -1.881 2.786
H -1.350 -0.382 2.205
H -0.338 -1.596 0.263
H -1.051 -3.092 0.851
H 0.394 -3.118 2.838
H 2.527 -2.186 2.653
H 4.122 -1.788 0.694
H 4.892 -0.173 -1.007
H 3.430 1.702 -1.692
H 1.398 2.859 -1.567
H 0.844 3.000 0.090
H -1.470 2.960 0.358
H -3.717 2.196 -0.321
H -3.975 0.654 -2.240
H -1.966 -0.138 -3.455
H 0.278 0.611 -2.757
H 0.452 0.377 1.068

Rotational constants (GHz): 0.525, 0.361, 0.241